Geometry (calculated, gas phase, Å, at the energy minimum)

29
C13H13ClO2
C 1.5552 -1.1559 -2.1895
C 1.6394 -2.6339 -2.4982
C -2.5025 1.0194 0.7706
C 0.1789 1.1852 -0.7558
O -0.3059 1.0811 -1.8725
C 1.2478 0.3530 -0.2070
C -0.9428 1.4359 2.5451
C -0.3721 2.2276 0.2095
H 3.2058 -2.0219 -0.6638
H 3.6657 -1.7294 -2.6582
H 1.9329 -3.3041 -1.7022
H -2.7768 1.1002 -0.2732
H 0.4460 2.7208 0.7346
Cl -4.0402 -0.5353 4.1068
H 0.8861 -3.0320 -3.1590
H -4.2923 -0.0413 1.3249
H 2.6138 -1.4582 -4.1111
H 1.5758 0.5722 0.8002
H 0.7770 -0.5938 -2.6762
H -0.9131 2.9640 -0.3814
C -3.3527 0.3740 1.6576
C -1.2903 1.5609 1.2027
C 1.8582 -0.6759 -0.8329
O 2.8285 -1.3154 -0.1348
H -1.5133 0.6980 4.4887
C 2.6630 -1.7021 -3.0619
C -2.9827 0.2659 2.9926
C -1.7829 0.7910 3.4473
H -0.0068 1.8497 2.8973

Structure: O=C(/C=C(/O)C1CC1)Cc1ccc(Cl)cc1

28
C12H13NO2
H -1.2633 0.8266 2.5962
N -3.5464 -1.6206 2.1946
H -3.5777 -0.2071 -0.8609
C 1.4352 -0.2480 -1.2682
C 3.9380 0.3224 -1.5231
H 4.5708 1.1865 -1.3991
H -4.5945 -2.0260 0.4756
C -2.0017 0.2203 2.0886
H 4.3889 -0.4554 0.5071
H -0.6250 -0.2945 -1.5143
H 2.5151 1.0938 -0.0010
H 2.4471 -1.5474 -2.2386
H 3.7138 -1.7012 -0.6246
C -3.8528 -1.3747 0.9201
O 1.5304 -1.2812 -2.1391
H -2.0876 1.6656 -0.9974
C 0.1906 0.2095 -1.0135
H 3.8883 -0.0532 -2.5355
O 0.6303 1.9717 0.5417
C 2.6779 0.2815 -0.6879
C -2.6308 -0.8224 2.7538
C -1.6523 1.5810 -0.0011
C -0.1568 1.3072 -0.1148
C -2.3303 0.4723 0.7580
H -1.7675 2.5287 0.5210
H -2.3909 -1.0305 3.7885
C 3.8312 -0.6512 -0.3947
C -3.2800 -0.3540 0.1688

Structure: O=C(/C=C(/O)C1CC1)Cc1ccncc1

25
C9H11F3O2
C 0.8624 -0.1268 -0.2866
C 3.7392 -0.9275 0.8935
F 3.3505 -1.8633 1.7615
C -3.4358 1.6159 0.1369
H -3.3766 2.6868 0.3238
O -1.1365 -1.3559 -0.4706
O 1.1730 -2.4208 -0.6854
C -2.4745 0.8333 1.0557
C -2.5468 1.2070 -1.0564
C 1.6625 -1.3004 -0.4909
F 5.0764 -0.9378 0.8625
H -2.3662 1.9335 -1.8445
H -0.4342 -2.0446 -0.6003
H 3.6018 -2.0936 -0.8592
H -0.7935 1.8496 0.0888
H 3.4912 -0.3358 -1.1106
H -2.7865 -0.2036 1.1604
C 3.1747 -1.1680 -0.4837
F 3.3674 0.2583 1.3937
H -2.2313 1.2456 2.0316
C -0.5015 -0.2109 -0.2795
H 1.3342 0.8274 -0.1188
H -4.4791 1.3133 0.1198
C -1.3937 0.9523 -0.0509
H -2.8772 0.2659 -1.4911

Structure: O=C(/C=C(\O)C1CCC1)CC(F)(F)F